**Effects of one substituent (calculated, isolated molecules, 298.15 K, from a machine-learned potential, ±3 kJ/mol)**

Bond dissociation enthalpy:

| substituent | molecule | product | bond dissociation enthalpy (kJ/mol) |
| --- | --- | --- | --- |
| fluoro | NC(C(=O)NCF)C1CC1 | NC([C]=O)C1CC1 + [NH]CF | 410.7 |
| vinyl | C=CCNC(=O)C(N)C1CC1 | C=CC[NH] + NC([C]=O)C1CC1 | 414.5 |
| mercapto | NC(C(=O)NCS)C1CC1 | NC([C]=O)C1CC1 + [NH]CS | 414.8 |
| formyl | NC(C(=O)NCC=O)C1CC1 | NC([C]=O)C1CC1 + [NH]CC=O | 415.8 |
| tert-butyl | CC(C)(C)CNC(=O)C(N)C1CC1 | CC(C)(C)C[NH] + NC([C]=O)C1CC1 | 416.0 |
| hydroxy | NC(C(=O)NCO)C1CC1 | NC([C]=O)C1CC1 + [NH]CO | 418.5 |
| methylsulfonyl | CS(=O)(=O)CNC(=O)C(N)C1CC1 | CS(=O)(=O)C[NH] + NC([C]=O)C1CC1 | 418.8 |
| acetamido | CC(=O)NCNC(=O)C(N)C1CC1 | CC(=O)NC[NH] + NC([C]=O)C1CC1 | 423.5 |

Hydrolysis of the C(=O)-N bond with O:

| substituent | molecule | product | reaction enthalpy (kJ/mol) |
| --- | --- | --- | --- |
| nitro | O=C(O)N(Cc1ccccc1)[N+](=O)[O-] | O=C(O)O + O=[N+]([O-])NCc1ccccc1 | -12.4 |
| isopropenyl | C=C(C)N(Cc1ccccc1)C(=O)O | C=C(C)NCc1ccccc1 + O=C(O)O | 10.7 |
| 4-chlorophenyl | O=C(O)N(Cc1ccccc1)c1ccc(Cl)cc1 | Clc1ccc(NCc2ccccc2)cc1 + O=C(O)O | 19.6 |
| methoxymethyl | COCN(Cc1ccccc1)C(=O)O | COCNCc1ccccc1 + O=C(O)O | 37.5 |
| H | O=C(O)NCc1ccccc1 | NCc1ccccc1 + O=C(O)O | 39.0 |
| trimethylsilyl | C[Si](C)(C)N(Cc1ccccc1)C(=O)O | C[Si](C)(C)NCc1ccccc1 + O=C(O)O | 44.0 |